# Isomers, calculated (gas phase, 298.15 K)

## C10H16N4O (±0.2 kcal/mol)

{"isomer": "CC(C)(C/C=N/O)c1nccc(CN)n1", "delta_h_relative_to_the_lowest_isomer_listed_kcal_per_mol": 0.0}
{"isomer": "CC(C)(C/C=N\\O)c1nccc(CN)n1", "delta_h_relative_to_the_lowest_isomer_listed_kcal_per_mol": 0.7}

## C9H14BrNO5 (±0.3 kcal/mol)

{"isomer": "C[C@H]1C[C@@](NO)(C(=O)CBr)O[C@H]2OCO[C@H]21", "delta_h_relative_to_the_lowest_isomer_listed_kcal_per_mol": 0.0}
{"isomer": "C[C@H]1C[C@](NO)(C(=O)CBr)O[C@H]2OCO[C@H]21", "delta_h_relative_to_the_lowest_isomer_listed_kcal_per_mol": 0.0}
{"isomer": "C[C@H]1C[C@](NO)(C(=O)CBr)O[C@H]2OCO[C@@H]21", "delta_h_relative_to_the_lowest_isomer_listed_kcal_per_mol": 11.0}
{"isomer": "C[C@H]1C[C@](NO)(C(=O)CBr)O[C@@H]2OCO[C@H]21", "delta_h_relative_to_the_lowest_isomer_listed_kcal_per_mol": 14.1}

## C9H8FNS (±0.5 kcal/mol)

{"isomer": "N#Cc1ccc([C@H](F)CS)cc1", "delta_h_relative_to_the_lowest_isomer_listed_kcal_per_mol": 0.0}
{"isomer": "N#CCSCc1ccc(F)cc1", "delta_h_relative_to_the_lowest_isomer_listed_kcal_per_mol": 3.7}

## C3H4ClNO2 (±0.3 kcal/mol)

{"isomer": "NC(=O)CC(=O)Cl", "delta_h_relative_to_the_lowest_isomer_listed_kcal_per_mol": 0.0}
{"isomer": "N=C(CCl)C(=O)O", "delta_h_relative_to_the_lowest_isomer_listed_kcal_per_mol": 12.3}
{"isomer": "NCC(=O)C(=O)Cl", "delta_h_relative_to_the_lowest_isomer_listed_kcal_per_mol": 25.7}
{"isomer": "CC(=O)O/N=C\\Cl", "delta_h_relative_to_the_lowest_isomer_listed_kcal_per_mol": 51.7}
{"isomer": "O=CC[C@H](Cl)N=O", "delta_h_relative_to_the_lowest_isomer_listed_kcal_per_mol": 78.9}
{"isomer": "O=[N+]([O-])/C=C/CCl", "delta_h_relative_to_the_lowest_isomer_listed_kcal_per_mol": 93.1}

## C15H26N2O4SSi (±0.3 kcal/mol)

{"isomer": "C[C@]1(O)CC[C@@H](N)[C@@]1(C=O)Oc1c(CN)oc([Si](C)(C)C)c1S", "delta_h_relative_to_the_lowest_isomer_listed_kcal_per_mol": 0.0}
{"isomer": "C[C@]1(O)CC[C@@H](N)[C@]1(C=O)Oc1c(CN)oc([Si](C)(C)C)c1S", "delta_h_relative_to_the_lowest_isomer_listed_kcal_per_mol": 0.6}
{"isomer": "C[C@]1(O)CC[C@H](N)[C@@]1(C=O)Oc1c(CN)oc([Si](C)(C)C)c1S", "delta_h_relative_to_the_lowest_isomer_listed_kcal_per_mol": 1.1}
{"isomer": "C[C@]1(O)CC[C@H](N)[C@]1(C=O)Oc1c(CN)oc([Si](C)(C)C)c1S", "delta_h_relative_to_the_lowest_isomer_listed_kcal_per_mol": 2.5}

## C12H20N2O4 (±0.3 kcal/mol)

{"isomer": "COC(=O)[C@H]1CCCC[C@H](N(/C=N/O)C(C)=O)C1", "delta_h_relative_to_the_lowest_isomer_listed_kcal_per_mol": 0.0}
{"isomer": "COC(=O)[C@H]1CCCC[C@@H](N(/C=N/O)C(C)=O)C1", "delta_h_relative_to_the_lowest_isomer_listed_kcal_per_mol": 1.2}
{"isomer": "COC(=O)[C@H]1CCCC[C@@H](N(/C=N\\O)C(C)=O)C1", "delta_h_relative_to_the_lowest_isomer_listed_kcal_per_mol": 4.1}
{"isomer": "COC(=O)[C@H]1CCCC[C@H](N(/C=N\\O)C(C)=O)C1", "delta_h_relative_to_the_lowest_isomer_listed_kcal_per_mol": 4.2}

## C13H11NOS (±0.7 kcal/mol)

{"isomer": "NC(=O)/C=C/c1cccc(-c2cccs2)c1", "delta_h_relative_to_the_lowest_isomer_listed_kcal_per_mol": 0.0}
{"isomer": "c1cc(CCc2ccsc2)c2ncoc2c1", "delta_h_relative_to_the_lowest_isomer_listed_kcal_per_mol": 6.5}
{"isomer": "O=C1N[C@H](c2ccccc2)[C@H]1c1cccs1", "delta_h_relative_to_the_lowest_isomer_listed_kcal_per_mol": 12.2}
{"isomer": "N#Cc1ccc(COCc2cccs2)cc1", "delta_h_relative_to_the_lowest_isomer_listed_kcal_per_mol": 24.3}
{"isomer": "S=C(COc1ccccc1)c1ccncc1", "delta_h_relative_to_the_lowest_isomer_listed_kcal_per_mol": 29.7}

## C11H15P (±0.2 kcal/mol)

{"isomer": "CP(C)[C@H]1C[C@@H]1c1ccccc1", "delta_h_relative_to_the_lowest_isomer_listed_kcal_per_mol": 0.0}
{"isomer": "CP(C)[C@H]1C[C@H]1c1ccccc1", "delta_h_relative_to_the_lowest_isomer_listed_kcal_per_mol": 0.8}